Bond lengths and angles of C=CO[C@@H](/C=C/CCl)C(F)F (calculated, gas phase, atoms numbered as in the SMILES, hydrogens last)

bond	length (Å)
C1=C2	1.330
C2-O3	1.363
O3-C4	1.410
C4-C5	1.501
C5=C6	1.331
C6-C7	1.486
C7-Cl8	1.795
C4-C9	1.519
C9-F10	1.358
C9-F11	1.351

angle	value (degrees)
C1-C2-O3	127.8
C2-O3-C4	117.3
O3-C4-C5	113.6
O3-C4-C9	104.6
C5-C4-C9	110.7
C4-C5-C6	124.0
C5-C6-C7	122.5
C6-C7-Cl8	110.3
C4-C9-F10	109.1
C4-C9-F11	110.0
F10-C9-F11	107.3